Conformers, computed (isolated molecules, atoms numbered as in the SMILES, hydrogens last, machine-learned potential, ±0.1 kcal/mol)

C[C@H]1C[C@H](C(F)(F)F)CCC1=O:

{"conformer": "1", "shape": "C3-C4-C5-F6 178°", "relative_energy_kcal_per_mol": 0.00}
{"conformer": "2", "shape": "C3-C4-C5-F6 -177°", "relative_energy_kcal_per_mol": 1.30}

C[C@H]1C[C@@H](C(F)(F)F)CCC1=O:

{"conformer": "1", "shape": "C3-C4-C5-F6 62°", "relative_energy_kcal_per_mol": 0.00}
{"conformer": "2", "shape": "C3-C4-C5-F6 -172°", "relative_energy_kcal_per_mol": 3.04}
{"conformer": "3", "shape": "C3-C4-C5-F6 -55°", "relative_energy_kcal_per_mol": 5.57}

COc1ccc(CC(=O)SCS(C)(=O)=O)cc1:

{"conformer": "1", "shape": "C1-O2-C3-C4 0°; C5-C6-C7-C8 -95°; C6-C7-C8-O9 -83°; C7-C8-S10-C11 -167°; C8-S10-C11-S12 96°", "relative_energy_kcal_per_mol": 0.00}
{"conformer": "2", "shape": "C1-O2-C3-C4 0°; C5-C6-C7-C8 -84°; C6-C7-C8-O9 84°; C7-C8-S10-C11 167°; C8-S10-C11-S12 -96°", "relative_energy_kcal_per_mol": 0.23}
{"conformer": "3", "shape": "C1-O2-C3-C4 178°; C5-C6-C7-C8 -110°; C6-C7-C8-O9 -85°; C7-C8-S10-C11 -174°; C8-S10-C11-S12 -100°", "relative_energy_kcal_per_mol": 1.52}
{"conformer": "4", "shape": "C1-O2-C3-C4 1°; C5-C6-C7-C8 46°; C6-C7-C8-O9 -110°; C7-C8-S10-C11 -169°; C8-S10-C11-S12 91°", "relative_energy_kcal_per_mol": 2.45}